**Calculated conformers (isolated molecules, atoms numbered as in the SMILES, hydrogens last, machine-learned potential, ±0.004 eV)**

COC(=O)[C@@H]1CC[C@H](CO)C1=O:

| conformer | shape | energy above the lowest (eV) |
| --- | --- | --- |
| 1 | C1-O2-C3-O4 3°; O2-C3-C5-C6 -155°; C7-C8-C9-O10 176°; C8-C9-O10-H24 56°; hydrogen bond O10-H···O12 2.12 Å | 0.000 |
| 2 | C1-O2-C3-O4 1°; O2-C3-C5-C6 -124°; C7-C8-C9-O10 -46°; C8-C9-O10-H24 -66°; hydrogen bond O10-H···O4 2.01 Å | 0.002 |
| 3 | C1-O2-C3-O4 -1°; O2-C3-C5-C6 -87°; C7-C8-C9-O10 -46°; C8-C9-O10-H24 -49°; hydrogen bond O10-H···O4 2.03 Å | 0.022 |
| 4 | C1-O2-C3-O4 -1°; O2-C3-C5-C6 63°; C7-C8-C9-O10 176°; C8-C9-O10-H24 55°; hydrogen bond O10-H···O12 2.11 Å | 0.037 |

C#CCC(=C)CO/C=C/Cc1ccccc1:

| conformer | shape | energy above the lowest (eV) |
| --- | --- | --- |
| 1 | C2-C3-C4-C5 1°; C3-C4-C6-O7 40°; C4-C6-O7-C8 68°; C6-O7-C8-C9 4°; C8-C9-C10-C11 118° | 0.000 |
| 2 | C2-C3-C4-C5 2°; C3-C4-C6-O7 -54°; C4-C6-O7-C8 -180°; C6-O7-C8-C9 0°; C8-C9-C10-C11 -117° | 0.003 |
| 3 | C2-C3-C4-C5 123°; C3-C4-C6-O7 -55°; C4-C6-O7-C8 174°; C6-O7-C8-C9 3°; C8-C9-C10-C11 118° | 0.007 |
| 4 | C2-C3-C4-C5 -121°; C3-C4-C6-O7 55°; C4-C6-O7-C8 -177°; C6-O7-C8-C9 -1°; C8-C9-C10-C11 119° | 0.010 |
| 5 | C2-C3-C4-C5 -114°; C3-C4-C6-O7 -170°; C4-C6-O7-C8 80°; C6-O7-C8-C9 -3°; C8-C9-C10-C11 118° | 0.028 |

C#CCC(=C)CO/C=C\Cc1ccccc1:

| conformer | shape | energy above the lowest (eV) |
| --- | --- | --- |
| 1 | C2-C3-C4-C5 -6°; C3-C4-C6-O7 49°; C4-C6-O7-C8 67°; C6-O7-C8-C9 -177°; C8-C9-C10-C11 101° | 0.000 |
| 2 | C2-C3-C4-C5 -120°; C3-C4-C6-O7 59°; C4-C6-O7-C8 74°; C6-O7-C8-C9 -142°; C8-C9-C10-C11 113° | 0.002 |
| 3 | C2-C3-C4-C5 -3°; C3-C4-C6-O7 51°; C4-C6-O7-C8 67°; C6-O7-C8-C9 -158°; C8-C9-C10-C11 -102° | 0.002 |
| 4 | C2-C3-C4-C5 -127°; C3-C4-C6-O7 51°; C4-C6-O7-C8 -164°; C6-O7-C8-C9 176°; C8-C9-C10-C11 -97° | 0.003 |
| 5 | C2-C3-C4-C5 -122°; C3-C4-C6-O7 51°; C4-C6-O7-C8 67°; C6-O7-C8-C9 -154°; C8-C9-C10-C11 -102° | 0.013 |